Conformers (calculated, isolated molecules, atoms numbered as in the SMILES, hydrogens last, from a machine-learned potential, ±0.4 kJ/mol)

Nc1ccc(CC[C@H](Cl)c2ccc(N)cc2)cc1:

conformer	shape	energy above the lowest (kJ/mol)
1	H19-N1-C2-C3 27°; C4-C5-C6-C7 -115°; C5-C6-C7-C8 58°; C6-C7-C8-Cl9 -177°; C7-C8-C10-C11 54°	0.0
2	H19-N1-C2-C3 -156°; C4-C5-C6-C7 -75°; C5-C6-C7-C8 -58°; C6-C7-C8-Cl9 -63°; C7-C8-C10-C11 -116°	0.4
3	H19-N1-C2-C3 -28°; C4-C5-C6-C7 -78°; C5-C6-C7-C8 -59°; C6-C7-C8-Cl9 -62°; C7-C8-C10-C11 64°	0.8
4	H19-N1-C2-C3 157°; C4-C5-C6-C7 -78°; C5-C6-C7-C8 -59°; C6-C7-C8-Cl9 -63°; C7-C8-C10-C11 -122°	0.9
5	H19-N1-C2-C3 156°; C4-C5-C6-C7 -86°; C5-C6-C7-C8 179°; C6-C7-C8-Cl9 -175°; C7-C8-C10-C11 -120°	4.5

C=C[C@H](Br)C[Si](C)(C)C:

conformer	shape	energy above the lowest (kJ/mol)
1	C1-C2-C3-Br4 -111°; C2-C3-C5-Si6 -64°; C3-C5-Si6-C7 -162°	0.0
2	C1-C2-C3-Br4 -115°; C2-C3-C5-Si6 -176°; C3-C5-Si6-C7 -91°	2.3
3	C1-C2-C3-Br4 122°; C2-C3-C5-Si6 -176°; C3-C5-Si6-C7 -90°	4.2
4	C1-C2-C3-Br4 115°; C2-C3-C5-Si6 -80°; C3-C5-Si6-C7 67°	6.8
5	C1-C2-C3-Br4 -119°; C2-C3-C5-Si6 47°; C3-C5-Si6-C7 49°	9.5

COC/N=C/C=C\C(N)=O:

conformer	shape	energy above the lowest (kJ/mol)
1	C1-O2-C3-N4 -69°; O2-C3-N4-C5 -135°; N4-C5-C6-C7 179°; C6-C7-C8-N9 175°; C7-C8-N9-H19 -9°	0.0
2	C1-O2-C3-N4 67°; O2-C3-N4-C5 -139°; N4-C5-C6-C7 180°; C6-C7-C8-N9 -178°; C7-C8-N9-H19 178°	1.0
3	C1-O2-C3-N4 67°; O2-C3-N4-C5 -132°; N4-C5-C6-C7 -23°; C6-C7-C8-N9 19°; C7-C8-N9-H19 -180°; hydrogen bond N9-H···N4 1.87 Å	5.8
4	C1-O2-C3-N4 69°; O2-C3-N4-C5 125°; N4-C5-C6-C7 174°; C6-C7-C8-N9 -47°; C7-C8-N9-H19 -18°	8.9

COC/N=C\C=C/C(N)=O:

conformer	shape	energy above the lowest (kJ/mol)
1	C1-O2-C3-N4 -66°; O2-C3-N4-C5 -173°; N4-C5-C6-C7 -178°; C6-C7-C8-N9 177°; C7-C8-N9-H19 -5°	0.0
2	C1-O2-C3-N4 -69°; O2-C3-N4-C5 -52°; N4-C5-C6-C7 172°; C6-C7-C8-N9 169°; C7-C8-N9-H19 -176°	2.5
3	C1-O2-C3-N4 66°; O2-C3-N4-C5 170°; N4-C5-C6-C7 -170°; C6-C7-C8-N9 47°; C7-C8-N9-H19 173°	3.6

C=CC/C=C\C(=O)CC=O:

conformer	shape	energy above the lowest (kJ/mol)
1	C1-C2-C3-C4 -115°; C2-C3-C4-C5 -93°; C4-C5-C6-O7 21°; C5-C6-C8-C9 -85°; C6-C8-C9-O10 112°	0.0
2	C1-C2-C3-C4 -112°; C2-C3-C4-C5 -89°; C4-C5-C6-O7 14°; C5-C6-C8-C9 179°; C6-C8-C9-O10 -132°	0.5
3	C1-C2-C3-C4 -114°; C2-C3-C4-C5 -90°; C4-C5-C6-O7 16°; C5-C6-C8-C9 -179°; C6-C8-C9-O10 129°	0.6
4	C1-C2-C3-C4 -115°; C2-C3-C4-C5 -130°; C4-C5-C6-O7 -7°; C5-C6-C8-C9 -179°; C6-C8-C9-O10 -130°	3.0
5	C1-C2-C3-C4 -124°; C2-C3-C4-C5 161°; C4-C5-C6-O7 9°; C5-C6-C8-C9 171°; C6-C8-C9-O10 -131°	3.1

CC(=O)OCOc1cccc(CO)c1:

conformer	shape	energy above the lowest (kJ/mol)
1	C1-C2-O4-C5 175°; C2-O4-C5-O6 -83°; O4-C5-O6-C7 -76°; C5-O6-C7-C8 14°; C10-C11-C12-O13 -50°	0.0
2	C1-C2-O4-C5 -180°; C2-O4-C5-O6 175°; O4-C5-O6-C7 77°; C5-O6-C7-C8 171°; C10-C11-C12-O13 -143°	2.7
3	C1-C2-O4-C5 176°; C2-O4-C5-O6 -82°; O4-C5-O6-C7 -74°; C5-O6-C7-C8 -171°; C10-C11-C12-O13 153°	2.9
4	C1-C2-O4-C5 176°; C2-O4-C5-O6 -82°; O4-C5-O6-C7 -74°; C5-O6-C7-C8 12°; C10-C11-C12-O13 -12°	4.0
5	C1-C2-O4-C5 176°; C2-O4-C5-O6 -84°; O4-C5-O6-C7 -76°; C5-O6-C7-C8 -166°; C10-C11-C12-O13 6°	4.5